# Calculated bonds broken and formed (gas phase, 298.15 K, bond dissociation enthalpies in kcal/mol, from a machine-learned potential, ±0.6 kcal/mol)

Nc1cccc(C(=O)OCc2ccccc2)c1 + [H][H] → N + O=C(OCc1ccccc1)c1ccccc1
Broken: N-C in Nc1cccc(C(=O)OCc2ccccc2)c1 104.5, H-H in [H][H] 104.1
Formed: N-H in N 107.2, C-H in O=C(OCc1ccccc1)c1ccccc1 112.9
ΔH = 208.6 - 220.1 = -11.5 kcal/mol

O=C(O)COC(=O)c1cccc(F)c1 + Cl → O=C(O)COC(=O)c1cc(F)cc(Cl)c1 + [H][H]
Broken: C-H in O=C(O)COC(=O)c1cccc(F)c1 113.4, Cl-H in Cl 103.0
Formed: C-Cl in O=C(O)COC(=O)c1cc(F)cc(Cl)c1 96.3, H-H in [H][H] 104.1
ΔH = 216.4 - 200.4 = 16.0 kcal/mol

O=C(O)COC(=O)c1cccc([N+](=O)[O-])c1 + O → O=C(O)COO + O=Cc1cccc([N+](=O)[O-])c1
Broken: O-C in O=C(O)COC(=O)c1cccc([N+](=O)[O-])c1 102.2, O-H in O 118.6
Formed: O-O in O=C(O)COO 47.0, C-H in O=Cc1cccc([N+](=O)[O-])c1 91.6
ΔH = 220.8 - 138.6 = 82.2 kcal/mol

O=C(O)COC(=O)c1ccccc1 + Cl → O=C(O)CCl + O=C(O)c1ccccc1
Broken: C-O in O=C(O)COC(=O)c1ccccc1 82.6, Cl-H in Cl 103.0
Formed: C-Cl in O=C(O)CCl 75.9, O-H in O=C(O)c1ccccc1 109.5
ΔH = 185.6 - 185.4 = 0.2 kcal/mol